**Effects of one substituent, computed (gas phase, 298.15 K, ±0.5 kcal/mol)**

Bond dissociation enthalpy

substituent: molecule; product; bond dissociation enthalpy (kcal/mol)
- tert-butyl: CC(C)(C)C1CCN(C(=O)O)C(=O)C1; CC(C)(C)C1[CH]C(=O)N(C(=O)O)CC1 + [H]; 91.9
- isopropyl: CC(C)C1CCN(C(=O)O)C(=O)C1; CC(C)C1[CH]C(=O)N(C(=O)O)CC1 + [H]; 91.9
- phenyl: O=C(O)N1CCC(c2ccccc2)CC1=O; O=C(O)N1CCC(c2ccccc2)[CH]C1=O + [H]; 92.3
- aminomethyl: NCC1CCN(C(=O)O)C(=O)C1; NCC1[CH]C(=O)N(C(=O)O)CC1 + [H]; 92.4
- ethyl: CCC1CCN(C(=O)O)C(=O)C1; CCC1[CH]C(=O)N(C(=O)O)CC1 + [H]; 92.6
- cyclopropyl: O=C(O)N1CCC(C2CC2)CC1=O; O=C(O)N1CCC(C2CC2)[CH]C1=O + [H]; 92.7
- dimethylamino: CN(C)C1CCN(C(=O)O)C(=O)C1; CN(C)C1[CH]C(=O)N(C(=O)O)CC1 + [H]; 92.7
- methyl: CC1CCN(C(=O)O)C(=O)C1; CC1[CH]C(=O)N(C(=O)O)CC1 + [H]; 92.8
- benzyl: O=C(O)N1CCC(Cc2ccccc2)CC1=O; O=C(O)N1CCC(Cc2ccccc2)[CH]C1=O + [H]; 92.8
- hydroxymethyl: O=C(O)N1CCC(CO)CC1=O; O=C(O)N1CCC(CO)[CH]C1=O + [H]; 93.3
- methylsulfonyl: CS(=O)(=O)C1CCN(C(=O)O)C(=O)C1; CS(=O)(=O)C1[CH]C(=O)N(C(=O)O)CC1 + [H]; 93.4
- methoxycarbonyl: COC(=O)C1CCN(C(=O)O)C(=O)C1; COC(=O)C1[CH]C(=O)N(C(=O)O)CC1 + [H]; 93.5
- carboxy: O=C(O)C1CCN(C(=O)O)C(=O)C1; O=C(O)C1[CH]C(=O)N(C(=O)O)CC1 + [H]; 93.9
- carbamoyl: NC(=O)C1CCN(C(=O)O)C(=O)C1; NC(=O)C1[CH]C(=O)N(C(=O)O)CC1 + [H]; 93.9
- ethynyl: C#CC1CCN(C(=O)O)C(=O)C1; C#CC1[CH]C(=O)N(C(=O)O)CC1 + [H]; 93.9
- trifluoromethyl: O=C(O)N1CCC(C(F)(F)F)CC1=O; O=C(O)N1CCC(C(F)(F)F)[CH]C1=O + [H]; 94.1
- hydroxy: O=C(O)N1CCC(O)CC1=O; O=C(O)N1CCC(O)[CH]C1=O + [H]; 94.4
- cyano: N#CC1CCN(C(=O)O)C(=O)C1; N#CC1[CH]C(=O)N(C(=O)O)CC1 + [H]; 94.6
- fluoro: O=C(O)N1CCC(F)CC1=O; O=C(O)N1CCC(F)[CH]C1=O + [H]; 95.7
- nitro: O=C(O)N1CCC([N+](=O)[O-])CC1=O; O=C(O)N1CCC([N+](=O)[O-])[CH]C1=O + [H]; 96.0

substituent: molecule; product; bond dissociation enthalpy (kcal/mol)
- isopropyl: CC(C)COC(=O)C(N)C(C)C; CC(C)[CH]OC(=O)C(N)C(C)C + [H]; 98.4
- H: CC(C)COC(=O)CN; CC(C)[CH]OC(=O)CN + [H]; 98.5
- aminomethyl: CC(C)COC(=O)C(N)CN; CC(C)[CH]OC(=O)C(N)CN + [H]; 98.6
- vinyl: C=CC(N)C(=O)OCC(C)C; C=CC(N)C(=O)O[CH]C(C)C + [H]; 98.7
- cyclopropyl: CC(C)COC(=O)C(N)C1CC1; CC(C)[CH]OC(=O)C(N)C1CC1 + [H]; 98.8
- methoxy: COC(N)C(=O)OCC(C)C; COC(N)C(=O)O[CH]C(C)C + [H]; 98.8
- mercapto: CC(C)COC(=O)C(N)S; CC(C)[CH]OC(=O)C(N)S + [H]; 98.8
- amino: CC(C)COC(=O)C(N)N; CC(C)[CH]OC(=O)C(N)N + [H]; 99.0
- trifluoromethyl: CC(C)COC(=O)C(N)C(F)(F)F; CC(C)[CH]OC(=O)C(N)C(F)(F)F + [H]; 99.1
- hydroxy: CC(C)COC(=O)C(N)O; CC(C)[CH]OC(=O)C(N)O + [H]; 99.1
- dimethylamino: CC(C)COC(=O)C(N)N(C)C; CC(C)[CH]OC(=O)C(N)N(C)C + [H]; 99.1
- methylthio: CSC(N)C(=O)OCC(C)C; CSC(N)C(=O)O[CH]C(C)C + [H]; 99.1
- ethynyl: C#CC(N)C(=O)OCC(C)C; C#CC(N)C(=O)O[CH]C(C)C + [H]; 99.2
- methoxycarbonyl: COC(=O)C(N)C(=O)OCC(C)C; COC(=O)C(N)C(=O)O[CH]C(C)C + [H]; 99.2
- bromo: CC(C)COC(=O)C(N)Br; CC(C)[CH]OC(=O)C(N)Br + [H]; 99.3
- acetoxy: CC(=O)OC(N)C(=O)OCC(C)C; CC(=O)OC(N)C(=O)O[CH]C(C)C + [H]; 99.4
- cyano: CC(C)COC(=O)C(N)C#N; CC(C)[CH]OC(=O)C(N)C#N + [H]; 99.5
- acetyl: CC(=O)C(N)C(=O)OCC(C)C; CC(=O)C(N)C(=O)O[CH]C(C)C + [H]; 99.7
- nitro: CC(C)COC(=O)C(N)[N+](=O)[O-]; CC(C)[CH]OC(=O)C(N)[N+](=O)[O-] + [H]; 99.8
- acetamido: CC(=O)NC(N)C(=O)OCC(C)C; CC(=O)NC(N)C(=O)O[CH]C(C)C + [H]; 100.4

Deprotonation enthalpy

substituent: molecule; product; deprotonation enthalpy (kcal/mol)
- methylsulfonyl: CS(=O)(=O)COC(=O)C(N)CN; CS(=O)(=O)COC(=O)[C-](N)CN; 352.4
- cyano: N#CCOC(=O)C(N)CN; N#CCOC(=O)[C-](N)CN; 355.8
- chloro: NCC(N)C(=O)OCCl; NC[C-](N)C(=O)OCCl; 356.4
- acetamido: CC(=O)NCOC(=O)C(N)CN; CC(=O)NCOC(=O)[C-](N)CN; 357.6
- formyl: NCC(N)C(=O)OCC=O; NC[C-](N)C(=O)OCC=O; 358.1
- trifluoromethyl: NCC(N)C(=O)OCC(F)(F)F; NC[C-](N)C(=O)OCC(F)(F)F; 358.2
- carbamoyl: NCC(N)C(=O)OCC(N)=O; NC[C-](N)C(=O)OCC(N)=O; 358.3
- acetyl: CC(=O)COC(=O)C(N)CN; CC(=O)COC(=O)[C-](N)CN; 359.8
- hydroxymethyl: NCC(N)C(=O)OCCO; NC[C-](N)C(=O)OCCO; 360.7
- mercapto: NCC(N)C(=O)OCS; NC[C-](N)C(=O)OCS; 361.2
- carboxy: NCC(N)C(=O)OCC(=O)O; NC[C-](N)C(=O)OCC(=O)O; 362.6
- methoxy: COCOC(=O)C(N)CN; COCOC(=O)[C-](N)CN; 362.7
- phenyl: NCC(N)C(=O)OCc1ccccc1; NC[C-](N)C(=O)OCc1ccccc1; 364.2
- methoxycarbonyl: COC(=O)COC(=O)C(N)CN; COC(=O)COC(=O)[C-](N)CN; 364.9
- benzyl: NCC(N)C(=O)OCCc1ccccc1; NC[C-](N)C(=O)OCCc1ccccc1; 365.0
- aminomethyl: NCCOC(=O)C(N)CN; NCCOC(=O)[C-](N)CN; 365.3
- vinyl: C=CCOC(=O)C(N)CN; C=CCOC(=O)[C-](N)CN; 367.0
- tert-butyl: CC(C)(C)COC(=O)C(N)CN; CC(C)(C)COC(=O)[C-](N)CN; 367.5
- ethyl: CCCOC(=O)C(N)CN; CCCOC(=O)[C-](N)CN; 368.1
- cyclopropyl: NCC(N)C(=O)OCC1CC1; NC[C-](N)C(=O)OCC1CC1; 368.2